Calculated conformers of S[C@H]1CC[C@@H]2CNC[C@H]2C1 (isolated molecules, atoms numbered as in the SMILES, hydrogens last, ±0.4 kJ/mol):

conformer: shape, ΔE (kJ/mol)
1: H11-S1-C2-C3 -64°; S1 on C2 equatorial; C6 on C5 equatorial; C8 on C9 equatorial, 0.0
2: H11-S1-C2-C3 59°; S1 on C2 equatorial; C6 on C5 equatorial; C8 on C9 equatorial, 0.9
3: H11-S1-C2-C3 179°; S1 on C2 equatorial; C6 on C5 equatorial; C8 on C9 equatorial, 1.2
4: H11-S1-C2-C3 56°, 27.0
5: H11-S1-C2-C3 -64°, 29.6